**Bond lengths and angles (calculated, isolated molecules, atoms numbered as in the SMILES, hydrogens last)**

COc1ccc(NC(=S)NS(C)(=O)=O)cc1:

| bond | length (Å) |
| --- | --- |
| C1-O2 | 1.415 |
| O2-C3 | 1.358 |
| C3:C4 | 1.397 |
| C4:C5 | 1.379 |
| C5:C6 | 1.401 |
| C6-N7 | 1.412 |
| N7-C8 | 1.338 |
| C8=S9 | 1.652 |
| C8-N10 | 1.417 |
| N10-S11 | 1.653 |
| S11-C12 | 1.762 |
| S11=O13 | 1.421 |
| S11=O14 | 1.431 |
| C6:C15 | 1.388 |
| C15:C16 | 1.397 |
| C16:C3 | 1.389 |

| angle | value (degrees) |
| --- | --- |
| C1-O2-C3 | 116.9 |
| O2-C3-C4 | 115.8 |
| O2-C3-C16 | 124.8 |
| C4-C3-C16 | 119.4 |
| C3-C4-C5 | 120.0 |
| C4-C5-C6 | 120.8 |
| C5-C6-N7 | 115.1 |
| C5-C6-C15 | 119.3 |
| N7-C6-C15 | 125.6 |
| C6-N7-C8 | 131.7 |
| N7-C8-S9 | 129.8 |
| N7-C8-N10 | 112.6 |
| S9-C8-N10 | 117.7 |
| C8-N10-S11 | 124.8 |

COc1ccc(NC(=S)N[Si](C)(C)C)cc1:

| bond | length (Å) |
| --- | --- |
| C1-O2 | 1.415 |
| O2-C3 | 1.356 |
| C3:C4 | 1.392 |
| C4:C5 | 1.394 |
| C5:C6 | 1.388 |
| C6-N7 | 1.418 |
| N7-C8 | 1.360 |
| C8=S9 | 1.671 |
| C8-N10 | 1.352 |
| N10-Si11 | 1.769 |
| Si11-C12 | 1.867 |
| Si11-C13 | 1.856 |
| Si11-C14 | 1.856 |
| C6:C15 | 1.398 |
| C15:C16 | 1.383 |
| C16:C3 | 1.397 |

| angle | value (degrees) |
| --- | --- |
| C1-O2-C3 | 117.0 |
| O2-C3-C4 | 124.5 |
| O2-C3-C16 | 115.7 |
| C4-C3-C16 | 119.8 |
| C3-C4-C5 | 119.6 |
| C4-C5-C6 | 120.8 |
| C5-C6-N7 | 120.2 |
| C5-C6-C15 | 119.2 |
| N7-C6-C15 | 120.5 |
| C6-N7-C8 | 126.4 |
| N7-C8-S9 | 119.9 |
| N7-C8-N10 | 117.0 |
| S9-C8-N10 | 123.1 |
| C8-N10-Si11 | 127.0 |